# Acidities, calculated (isolated molecules, 298.15 K, from a machine-learned potential, ±2 kJ/mol)

## NC(CCO)C[N+](=O)[O-]

ion formed: atom | deprotonation enthalpy (kJ/mol)
NC([CH-][N+](=O)[O-])CCO: C | 1434
NC(CC[O-])C[N+](=O)[O-]: O | 1505
[NH-]C(CCO)C[N+](=O)[O-]: N | 1520

## COC(=O)c1c[nH]c2cc(C(=O)O)ccc12

COC(=O)c1c[n-]c2cc(C(=O)O)ccc12: N | 1383
COC(=O)c1c[nH]c2cc(C(=O)[O-])ccc12: O | 1418

## O=Cc1ccc(O)s1

O=Cc1ccc([O-])s1: O | 1339

## CC(=O)NC1CCCC([N+](=O)[O-])O1

CC(=O)NC1CCC[C-]([N+](=O)[O-])O1: C | 1446
CC(=O)[N-]C1CCCC([N+](=O)[O-])O1: N | 1446
[CH2-]C(=O)NC1CCCC([N+](=O)[O-])O1: C | 1542